Bond dissociation enthalpies, calculated (gas phase, 298.15 K, from a machine-learned potential, ±0.02 eV):

Cc1cccc(C(=O)CCO)c1

bond: radicals formed; bond dissociation enthalpy (eV)
C-H: Cc1c[c]cc(C(=O)CCO)c1 + [H]; 4.891
C-H: Cc1[c]ccc(C(=O)CCO)c1 + [H]; 4.887
C-H: Cc1cc[c]c(C(=O)CCO)c1 + [H]; 4.863
C-H: Cc1[c]c(C(=O)CCO)ccc1 + [H]; 4.849
O-H: Cc1cccc(C(=O)CC[O])c1 + [H]; 4.667
C-C: [CH3] + O=C(CCO)c1c[c]ccc1; 4.491
C-C: Cc1c[c]ccc1 + O=[C]CCO; 4.306
C-O: [CH2]CC(=O)c1cccc(C)c1 + [OH]; 4.184
C-H: Cc1cccc(C(=O)C[CH]O)c1 + [H]; 4.124
C-H: Cc1cccc(C(=O)[CH]CO)c1 + [H]; 4.078
C-H: [CH2]c1cccc(C(=O)CCO)c1 + [H]; 3.900
C-C: Cc1cccc([C]=O)c1 + [CH2]CO; 3.762
C-C: [CH2]C(=O)c1cccc(C)c1 + [CH2]O; 3.637

Cc1cccc(C(=O)CCl)c1

C-H: Cc1c[c]cc(C(=O)CCl)c1 + [H]; 4.892
C-H: Cc1[c]ccc(C(=O)CCl)c1 + [H]; 4.882
C-H: Cc1cc[c]c(C(=O)CCl)c1 + [H]; 4.873
C-H: Cc1[c]c(C(=O)CCl)ccc1 + [H]; 4.853
C-C: [CH3] + O=C(CCl)c1c[c]ccc1; 4.494
C-C: Cc1c[c]ccc1 + O=[C]CCl; 4.226
C-H: Cc1cccc(C(=O)[CH]Cl)c1 + [H]; 3.906
C-H: [CH2]c1cccc(C(=O)CCl)c1 + [H]; 3.900
C-C: Cc1cccc([C]=O)c1 + [CH2]Cl; 3.438
C-Cl: [CH2]C(=O)c1cccc(C)c1 + [Cl]; 3.285

Cc1cccc(C(=O)CF)c1

C-H: Cc1c[c]cc(C(=O)CF)c1 + [H]; 4.891
C-H: Cc1[c]ccc(C(=O)CF)c1 + [H]; 4.885
C-H: Cc1cc[c]c(C(=O)CF)c1 + [H]; 4.850
C-H: Cc1[c]c(C(=O)CF)ccc1 + [H]; 4.834
C-C: [CH3] + O=C(CF)c1c[c]ccc1; 4.492
C-F: [CH2]C(=O)c1cccc(C)c1 + [F]; 4.460
C-C: Cc1c[c]ccc1 + O=[C]CF; 4.235
C-H: Cc1cccc(C(=O)[CH]F)c1 + [H]; 3.936
C-H: [CH2]c1cccc(C(=O)CF)c1 + [H]; 3.908
C-C: Cc1cccc([C]=O)c1 + [CH2]F; 3.537

Cc1cccc(C(=O)CN)c1

C-H: Cc1c[c]cc(C(=O)CN)c1 + [H]; 4.887
C-H: Cc1[c]ccc(C(=O)CN)c1 + [H]; 4.883
C-H: Cc1cc[c]c(C(=O)CN)c1 + [H]; 4.852
C-H: Cc1[c]c(C(=O)CN)ccc1 + [H]; 4.836
C-C: [CH3] + NCC(=O)c1c[c]ccc1; 4.486
N-H: Cc1cccc(C(=O)C[NH])c1 + [H]; 4.343
C-C: Cc1c[c]ccc1 + NC[C]=O; 4.231
C-H: [CH2]c1cccc(C(=O)CN)c1 + [H]; 3.899
C-N: [CH2]C(=O)c1cccc(C)c1 + [NH2]; 3.511
C-C: Cc1cccc([C]=O)c1 + [CH2]N; 3.356
C-H: Cc1cccc(C(=O)[CH]N)c1 + [H]; 3.290

Cc1cccc(C(=O)CO)c1

C-H: Cc1c[c]cc(C(=O)CO)c1 + [H]; 4.895
C-H: Cc1[c]ccc(C(=O)CO)c1 + [H]; 4.888
C-H: Cc1cc[c]c(C(=O)CO)c1 + [H]; 4.872
C-H: Cc1[c]c(C(=O)CO)ccc1 + [H]; 4.855
O-H: Cc1cccc(C(=O)C[O])c1 + [H]; 4.742
C-C: [CH3] + O=C(CO)c1c[c]ccc1; 4.498
C-C: Cc1c[c]ccc1 + O=[C]CO; 4.380
C-O: [CH2]C(=O)c1cccc(C)c1 + [OH]; 3.936
C-H: [CH2]c1cccc(C(=O)CO)c1 + [H]; 3.902
C-C: Cc1cccc([C]=O)c1 + [CH2]O; 3.596
C-H: Cc1cccc(C(=O)[CH]O)c1 + [H]; 3.499

Cc1cccc(C(=O)CS(C)(=O)=O)c1

C-H: Cc1c[c]cc(C(=O)CS(C)(=O)=O)c1 + [H]; 4.893
C-H: Cc1[c]ccc(C(=O)CS(C)(=O)=O)c1 + [H]; 4.888
C-H: Cc1cc[c]c(C(=O)CS(C)(=O)=O)c1 + [H]; 4.876
C-H: Cc1[c]c(C(=O)CS(C)(=O)=O)ccc1 + [H]; 4.850
C-H: [CH2]S(=O)(=O)CC(=O)c1cccc(C)c1 + [H]; 4.536
C-C: [CH3] + CS(=O)(=O)CC(=O)c1c[c]ccc1; 4.502
C-C: Cc1c[c]ccc1 + CS(=O)(=O)C[C]=O; 4.383
C-H: Cc1cccc(C(=O)[CH]S(C)(=O)=O)c1 + [H]; 4.289
C-H: [CH2]c1cccc(C(=O)CS(C)(=O)=O)c1 + [H]; 3.905
C-C: Cc1cccc([C]=O)c1 + [CH2]S(C)(=O)=O; 3.716
C-S: Cc1cccc(C(=O)C[S](=O)=O)c1 + [CH3]; 3.216
C-S: [CH2]C(=O)c1cccc(C)c1 + C[S](=O)=O; 2.834

Cc1cccc(C(=O)CS)c1

C-H: Cc1c[c]cc(C(=O)CS)c1 + [H]; 4.888
C-H: Cc1[c]ccc(C(=O)CS)c1 + [H]; 4.886
C-H: Cc1cc[c]c(C(=O)CS)c1 + [H]; 4.849
C-H: Cc1[c]c(C(=O)CS)ccc1 + [H]; 4.830
C-C: [CH3] + O=C(CS)c1c[c]ccc1; 4.489
C-C: Cc1c[c]ccc1 + O=[C]CS; 4.245
C-H: [CH2]c1cccc(C(=O)CS)c1 + [H]; 3.899
S-H: Cc1cccc(C(=O)C[S])c1 + [H]; 3.796
C-H: Cc1cccc(C(=O)[CH]S)c1 + [H]; 3.513
C-C: Cc1cccc([C]=O)c1 + [CH2]S; 3.326
C-S: [CH2]C(=O)c1cccc(C)c1 + [SH]; 2.960

N#CCC(=O)c1cccc(C#N)c1

C-C: N#CCC(=O)c1c[c]ccc1 + [C]#N; 5.727
C-H: N#CCC(=O)c1cc[c]c(C#N)c1 + [H]; 4.984
C-H: N#CCC(=O)c1c[c]cc(C#N)c1 + [H]; 4.937
C-H: N#CCC(=O)c1[c]c(C#N)ccc1 + [H]; 4.935
C-H: N#CCC(=O)c1[c]ccc(C#N)c1 + [H]; 4.878
C-C: [C]#N + [CH2]C(=O)c1cccc(C#N)c1; 4.813
C-C: N#CC[C]=O + N#Cc1c[c]ccc1; 4.277
C-H: N#C[CH]C(=O)c1cccc(C#N)c1 + [H]; 3.910
C-C: [CH2]C#N + N#Cc1cccc([C]=O)c1; 3.226